## Reaction energies (calculated, isolated molecules, 298.15 K, machine-learned potential, ±0.04 eV)

| reaction | heat of reaction (eV) |
| --- | --- |
| CS(=O)(=O)CNc1cccc(C(=O)O)c1 + nitric acid, O[N+](=O)[O-] ⇌ CS(=O)(=O)CNc1cccc(C(=O)O)c1[N+](=O)[O-] + water, O | -0.954 |
| CS(=O)(=O)CNc1cccc(C(=O)O)c1 + chlorine, ClCl ⇌ CS(=O)(=O)CNc1cccc(C(=O)O)c1Cl + hydrogen chloride, Cl | -1.015 |
| CS(=O)(=O)CNc1cccc(C(=O)O)c1 + chlorine, ClCl ⇌ CS(=O)(=O)CNc1cc(C(=O)O)ccc1Cl + hydrogen chloride, Cl | -1.246 |
| CS(=O)(=O)CNc1cccc(C(=O)O)c1 + methanol, CO ⇌ COC(=O)c1cccc(NCS(C)(=O)=O)c1 + water, O | -0.192 |